**Bond lengths and angles, calculated (gas phase, atoms numbered as in the SMILES, hydrogens last)**

C=C[C@H]1CCC=C[C@H]1SC

| bond | length (Å) |
| --- | --- |
| C1=C2 | 1.333 |
| C2-C3 | 1.496 |
| C3-C4 | 1.529 |
| C4-C5 | 1.523 |
| C5-C6 | 1.499 |
| C6=C7 | 1.335 |
| C7-C8 | 1.500 |
| C8-S9 | 1.829 |
| S9-C10 | 1.804 |
| C8-C3 | 1.539 |
| C1-H11 | 1.083 |
| C1-H12 | 1.081 |
| C2-H13 | 1.085 |
| C3-H14 | 1.096 |
| C4-H15 | 1.093 |
| C4-H16 | 1.090 |
| C5-H17 | 1.095 |
| C5-H18 | 1.092 |
| C6-H19 | 1.083 |
| C7-H20 | 1.082 |
| C8-H21 | 1.092 |
| C10-H22 | 1.087 |
| C10-H23 | 1.088 |
| C10-H24 | 1.088 |

| angle | value (degrees) |
| --- | --- |
| C1-C2-C3 | 124.3 |
| C2-C3-C4 | 111.3 |
| C2-C3-C8 | 113.3 |
| C4-C3-C8 | 109.5 |
| C3-C4-C5 | 110.7 |
| C4-C5-C6 | 111.7 |
| C5-C6-C7 | 123.5 |
| C6-C7-C8 | 123.5 |
| C7-C8-S9 | 107.0 |
| C7-C8-C3 | 111.2 |
| S9-C8-C3 | 114.6 |
| C8-S9-C10 | 100.9 |

C=C[C@H]1CCC=C[C@@H]1SC

| bond | length (Å) |
| --- | --- |
| C1=C2 | 1.333 |
| C2-C3 | 1.501 |
| C3-C4 | 1.531 |
| C4-C5 | 1.524 |
| C5-C6 | 1.499 |
| C6=C7 | 1.335 |
| C7-C8 | 1.500 |
| C8-S9 | 1.822 |
| S9-C10 | 1.802 |
| C8-C3 | 1.537 |
| C1-H11 | 1.083 |
| C1-H12 | 1.080 |
| C2-H13 | 1.085 |
| C3-H14 | 1.092 |
| C4-H15 | 1.090 |
| C4-H16 | 1.092 |
| C5-H17 | 1.095 |
| C5-H18 | 1.091 |
| C6-H19 | 1.083 |
| C7-H20 | 1.082 |
| C8-H21 | 1.093 |
| C10-H22 | 1.088 |
| C10-H23 | 1.088 |
| C10-H24 | 1.087 |

| angle | value (degrees) |
| --- | --- |
| C1-C2-C3 | 124.0 |
| C2-C3-C4 | 112.1 |
| C2-C3-C8 | 109.9 |
| C4-C3-C8 | 109.4 |
| C3-C4-C5 | 111.6 |
| C4-C5-C6 | 111.8 |
| C5-C6-C7 | 123.5 |
| C6-C7-C8 | 123.4 |
| C7-C8-S9 | 107.4 |
| C7-C8-C3 | 112.2 |
| S9-C8-C3 | 113.0 |
| C8-S9-C10 | 99.6 |

C=C[C@H]1CCC=C[C@H]1c1ccc(C)cc1

| bond | length (Å) |
| --- | --- |
| C1=C2 | 1.333 |
| C2-C3 | 1.496 |
| C3-C4 | 1.529 |
| C4-C5 | 1.524 |
| C5-C6 | 1.500 |
| C6=C7 | 1.335 |
| C7-C8 | 1.504 |
| C8-C9 | 1.517 |
| C9:C10 | 1.395 |
| C10:C11 | 1.389 |
| C11:C12 | 1.394 |
| C12-C13 | 1.503 |
| C12:C14 | 1.394 |
| C14:C15 | 1.391 |
| C8-C3 | 1.550 |
| C15:C9 | 1.395 |
| C1-H16 | 1.083 |
| C1-H17 | 1.081 |
| C2-H18 | 1.085 |
| C3-H19 | 1.095 |
| C4-H20 | 1.093 |
| C4-H21 | 1.090 |
| C5-H22 | 1.092 |
| C5-H23 | 1.095 |
| C6-H24 | 1.084 |
| C7-H25 | 1.084 |
| C8-H26 | 1.094 |
| C10-H27 | 1.083 |
| C11-H28 | 1.083 |
| C13-H29 | 1.091 |
| C13-H30 | 1.089 |
| C13-H31 | 1.088 |
| C14-H32 | 1.083 |
| C15-H33 | 1.082 |

| angle | value (degrees) |
| --- | --- |
| C1-C2-C3 | 124.3 |
| C2-C3-C4 | 111.3 |
| C2-C3-C8 | 112.7 |
| C4-C3-C8 | 110.1 |
| C3-C4-C5 | 110.6 |
| C4-C5-C6 | 111.9 |
| C5-C6-C7 | 123.5 |
| C6-C7-C8 | 124.1 |
| C7-C8-C9 | 111.8 |
| C7-C8-C3 | 110.3 |
| C9-C8-C3 | 113.5 |
| C8-C9-C10 | 119.9 |
| C8-C9-C15 | 122.2 |
| C10-C9-C15 | 117.9 |

C=C[C@H]1CCC=C[C@H]1c1ccc(Cl)cc1

| bond | length (Å) |
| --- | --- |
| C1=C2 | 1.333 |
| C2-C3 | 1.497 |
| C3-C4 | 1.528 |
| C4-C5 | 1.524 |
| C5-C6 | 1.500 |
| C6=C7 | 1.334 |
| C7-C8 | 1.504 |
| C8-C9 | 1.517 |
| C9:C10 | 1.396 |
| C10:C11 | 1.389 |
| C11:C12 | 1.389 |
| C12-Cl13 | 1.733 |
| C12:C14 | 1.387 |
| C14:C15 | 1.391 |
| C8-C3 | 1.551 |
| C15:C9 | 1.395 |
| C1-H16 | 1.080 |
| C1-H17 | 1.083 |
| C2-H18 | 1.085 |
| C3-H19 | 1.095 |
| C4-H20 | 1.090 |
| C4-H21 | 1.093 |
| C5-H22 | 1.095 |
| C5-H23 | 1.092 |
| C6-H24 | 1.084 |
| C7-H25 | 1.084 |
| C8-H26 | 1.094 |
| C10-H27 | 1.082 |
| C11-H28 | 1.080 |
| C14-H29 | 1.080 |
| C15-H30 | 1.081 |

| angle | value (degrees) |
| --- | --- |
| C1-C2-C3 | 124.2 |
| C2-C3-C4 | 111.4 |
| C2-C3-C8 | 112.7 |
| C4-C3-C8 | 110.2 |
| C3-C4-C5 | 110.7 |
| C4-C5-C6 | 111.9 |
| C5-C6-C7 | 123.6 |
| C6-C7-C8 | 124.0 |
| C7-C8-C9 | 111.7 |
| C7-C8-C3 | 110.4 |
| C9-C8-C3 | 113.4 |
| C8-C9-C10 | 119.8 |
| C8-C9-C15 | 122.0 |
| C10-C9-C15 | 118.2 |

C=CC[C@H]1C=CCC[C@H]1C(C)C

| bond | length (Å) |
| --- | --- |
| C1=C2 | 1.332 |
| C2-C3 | 1.496 |
| C3-C4 | 1.542 |
| C4-C5 | 1.505 |
| C5=C6 | 1.334 |
| C6-C7 | 1.499 |
| C7-C8 | 1.525 |
| C8-C9 | 1.529 |
| C9-C10 | 1.536 |
| C10-C11 | 1.527 |
| C10-C12 | 1.527 |
| C9-C4 | 1.541 |
| C1-H13 | 1.082 |
| C1-H14 | 1.081 |
| C2-H15 | 1.086 |
| C3-H16 | 1.091 |
| C3-H17 | 1.092 |
| C4-H18 | 1.095 |
| C5-H19 | 1.083 |
| C6-H20 | 1.084 |
| C7-H21 | 1.092 |
| C7-H22 | 1.095 |
| C8-H23 | 1.093 |
| C8-H24 | 1.089 |
| C9-H25 | 1.099 |
| C10-H26 | 1.095 |
| C11-H27 | 1.088 |
| C11-H28 | 1.090 |
| C11-H29 | 1.092 |
| C12-H30 | 1.090 |
| C12-H31 | 1.092 |
| C12-H32 | 1.089 |

| angle | value (degrees) |
| --- | --- |
| C1-C2-C3 | 124.8 |
| C2-C3-C4 | 112.2 |
| C3-C4-C5 | 110.1 |
| C3-C4-C9 | 113.9 |
| C5-C4-C9 | 110.5 |
| C4-C5-C6 | 123.9 |
| C5-C6-C7 | 123.3 |
| C6-C7-C8 | 111.8 |
| C7-C8-C9 | 110.8 |
| C8-C9-C10 | 113.4 |
| C8-C9-C4 | 109.3 |
| C10-C9-C4 | 114.1 |
| C9-C10-C11 | 111.4 |
| C9-C10-C12 | 111.6 |